## Reaction enthalpies from bond strengths (calculated, isolated molecules, 298.15 K, bond dissociation enthalpies in kJ/mol, ±2 kJ/mol)

C#CC(=C)C1CC1 + OO → O + C#CC(=CO)C1CC1; broken H-C in C#CC(=C)C1CC1 466.8, O-O in OO 209.5; formed H-O in O 496.4, C-O in C#CC(=CO)C1CC1 471.7; ΔH 676.3 - 968.1 = -291.8 kJ/mol

C#CC(=CCC)C1CC1 + OO → C#CC(=CO)C1CC1 + CCO; broken C-C in C#CC(=CCC)C1CC1 424.6, O-O in OO 209.5; formed C-O in C#CC(=CO)C1CC1 471.7, C-O in CCO 392.7; ΔH 634.1 - 864.4 = -230.3 kJ/mol

C=C(C)C(=C)C1CC1 + O → C=C(C)O + C=CC1CC1; broken C-C in C=C(C)C(=C)C1CC1 454.7, O-H in O 496.4; formed C-O in C=C(C)O 458.8, C-H in C=CC1CC1 445.2; ΔH 951.1 - 904.0 = 47.1 kJ/mol